Distorted molecules, calculated forces (eV/Å, ±0.009) and positions (Å). Atoms in the order of the SMILES, hydrogens last

## CP(C)[C@@H]1C(=O)OC[C@H]1[Si](C)(C)C

Energy above the relaxed shape: 0.231 eV

C1: force (0.104, -0.155, 0.055); at (-3.120, 0.927, -0.950)
P2: force (0.400, -0.043, -0.141); at (-1.461, 1.578, -1.401)
C3: force (-0.053, 0.052, -0.007); at (-1.500, 1.256, -3.205)
C4: force (-4.636, -0.998, 3.051); at (-0.276, 0.203, -0.865)
C5: force (0.715, 0.323, -0.355); at (-0.903, -1.173, -1.138)
O6: force (-0.157, -0.079, 0.016); at (-0.975, -1.713, -2.207)
O7: force (0.041, 0.283, -0.132); at (-1.373, -1.759, -0.012)
C8: force (0.017, 0.142, -0.236); at (-1.159, -0.927, 1.136)
C9: force (0.485, 0.098, -0.503); at (-0.173, 0.175, 0.705)
Si10: force (-0.056, 0.032, 0.091); at (1.609, -0.190, 1.214)
C11: force (-0.004, -0.012, -0.002); at (2.699, 1.183, 0.571)
C12: force (0.045, 0.034, -0.016); at (1.702, -0.254, 3.079)
C13: force (0.005, -0.019, 0.008); at (2.107, -1.831, 0.479)
H14: force (0.061, 0.013, -0.016); at (-3.863, 1.594, -1.388)
H15: force (-0.018, -0.010, 0.006); at (-3.298, -0.084, -1.321)
H16: force (-0.008, -0.005, 0.008); at (-3.258, 0.951, 0.130)
H17: force (0.005, 0.006, 0.004); at (-0.526, 1.482, -3.637)
H18: force (0.001, -0.001, 0.006); at (-1.761, 0.224, -3.436)
H19: force (-0.019, 0.005, -0.045); at (-2.229, 1.931, -3.651)
H20: force (3.019, 0.351, -1.723); at (0.581, 0.325, -1.376)
H21: force (0.018, -0.001, -0.002); at (-2.125, -0.528, 1.447)
H22: force (0.028, 0.001, 0.000); at (-0.784, -1.572, 1.930)
H23: force (-0.004, 0.013, -0.084); at (-0.469, 1.131, 1.146)
H24: force (0.005, -0.001, -0.009); at (2.675, 1.246, -0.517)
H25: force (0.014, -0.004, 0.002); at (3.736, 1.025, 0.869)
H26: force (-0.004, 0.015, 0.007); at (2.383, 2.149, 0.967)
H27: force (-0.022, -0.024, 0.016); at (1.078, -1.046, 3.491)
H28: force (0.009, -0.003, 0.021); at (2.726, -0.441, 3.405)
H29: force (0.007, -0.018, -0.007); at (1.382, 0.692, 3.520)
H30: force (0.000, 0.006, 0.001); at (1.458, -2.638, 0.825)
H31: force (0.000, -0.001, 0.003); at (3.130, -2.085, 0.760)
H32: force (-0.001, 0.004, -0.016); at (2.059, -1.818, -0.611)

## N#CC[C@@](O)(C#N)CCO

Energy above the relaxed shape: 0.344 eV

N1: force (-0.667, 2.119, -2.912); at (0.415, -0.114, 3.541)
C2: force (1.011, -2.650, 3.628); at (0.223, 0.581, 2.593)
C3: force (-0.233, 1.584, 0.064); at (0.024, 1.402, 1.434)
C4: force (0.477, -1.414, 0.317); at (0.222, 0.676, 0.127)
O5: force (0.028, 1.337, 1.226); at (-0.031, 1.574, -0.888)
C6: force (2.051, -0.497, 0.103); at (1.644, 0.179, 0.034)
N7: force (-2.377, 0.754, 0.065); at (2.760, -0.201, -0.025)
C8: force (-0.686, 1.108, -2.270); at (-0.711, -0.562, 0.083)
C9: force (-1.062, -0.191, -0.548); at (-0.423, -1.417, -1.160)
O10: force (-0.467, 0.416, 2.549); at (-0.547, -0.611, -2.392)
H11: force (0.161, -0.064, -0.217); at (-1.007, 1.777, 1.474)
H12: force (-0.223, -0.460, -0.086); at (0.679, 2.292, 1.491)
H13: force (-0.280, -0.876, -1.752); at (-0.162, 1.063, -1.659)
H14: force (0.846, -0.474, 0.423); at (-1.750, -0.145, -0.026)
H15: force (-0.032, -0.311, 0.574); at (-0.599, -1.174, 0.952)
H16: force (0.545, -0.102, -0.122); at (0.565, -1.833, -1.083)
H17: force (0.382, 0.621, -0.005); at (-1.142, -2.266, -1.202)
H18: force (0.525, -0.900, -1.038); at (-0.255, -1.111, -3.124)

## Nc1ccc([C@@H](Cl)CCB(O)O)cc1

Energy above the relaxed shape: 2.200 eV

N1: force (4.483, -6.081, -2.217); at (3.804, -1.531, -0.843)
C2: force (-4.433, 2.984, -0.428); at (2.572, -1.110, -0.924)
C3: force (-1.657, -0.200, 0.097); at (2.320, 0.260, -0.811)
C4: force (2.833, 1.736, -0.757); at (0.996, 0.764, -0.743)
C5: force (-4.064, -2.544, 0.576); at (-0.046, -0.041, -0.918)
C6: force (2.246, 4.223, -4.026); at (-1.483, 0.430, -0.772)
Cl7: force (0.418, 0.111, -0.032); at (-2.409, 0.185, -2.358)
C8: force (-2.779, -2.047, 5.282); at (-2.326, -0.097, 0.203)
C9: force (-1.749, 0.891, 1.223); at (-1.646, 0.049, 1.618)
B10: force (5.711, 0.543, -0.568); at (-1.432, 1.559, 2.018)
O11: force (-4.877, 0.143, 0.646); at (-0.036, 2.163, 2.087)
O12: force (-0.341, 1.417, 0.418); at (-2.320, 2.496, 2.218)
C13: force (4.036, 1.137, 0.188); at (0.101, -1.419, -1.058)
C14: force (-0.680, -2.452, 0.187); at (1.428, -1.893, -1.089)
H15: force (0.261, 1.319, 0.125); at (4.541, -0.976, -1.208)
H16: force (-0.985, 2.419, 2.227); at (4.000, -2.463, -1.451)
H17: force (0.888, 1.057, 0.263); at (3.153, 0.897, -0.830)
H18: force (0.323, -0.239, 0.302); at (0.805, 1.840, -0.738)
H19: force (-0.474, -1.622, 0.033); at (-1.390, 1.581, -0.704)
H20: force (-0.169, 0.385, -0.733); at (-2.467, -1.189, 0.162)
H21: force (1.765, -0.616, -0.518); at (-3.379, 0.374, 0.278)
H22: force (0.695, -0.295, -0.368); at (-0.768, -0.545, 1.752)
H23: force (0.212, 0.024, -0.893); at (-2.331, -0.324, 2.431)
H24: force (1.726, -1.768, -0.748); at (0.581, 1.554, 1.789)
H25: force (-1.731, -0.379, 0.016); at (-3.185, 2.159, 2.219)
H26: force (-1.541, -1.084, -0.298); at (-0.678, -2.097, -1.066)
H27: force (-0.112, 0.937, 0.009); at (1.576, -2.998, -1.171)

## CC(C)(C)c1cccc(/C=C/S(C)(=O)=O)c1

Energy above the relaxed shape: 1.973 eV

C1: force (-1.625, -2.055, -0.454); at (1.367, 2.495, 0.143)
C2: force (-0.138, 3.245, 2.328); at (1.177, 1.962, -1.322)
C3: force (4.257, -2.453, 1.319); at (2.487, 1.961, -1.964)
C4: force (-1.735, -0.265, -0.866); at (0.314, 3.001, -2.016)
C5: force (-2.814, -5.071, -2.101); at (0.547, 0.682, -1.326)
C6: force (0.331, -0.643, 1.654); at (0.180, 0.074, -2.635)
C7: force (0.593, 2.135, 2.952); at (-0.393, -1.224, -2.770)
C8: force (-1.081, -0.946, -0.464); at (-0.710, -1.902, -1.566)
C9: force (0.617, 0.309, -2.264); at (-0.486, -1.343, -0.288)
C10: force (-1.162, -4.145, -4.955); at (-0.844, -2.082, 0.887)
C11: force (-1.740, -3.151, 5.121); at (-0.698, -1.714, 2.078)
S12: force (-0.996, 1.185, -4.091); at (-1.156, -2.863, 3.446)
C13: force (-0.649, -0.032, -0.114); at (-2.567, -2.094, 4.145)
O14: force (2.436, 0.019, 2.557); at (-0.130, -2.810, 4.377)
O15: force (-0.623, -0.832, 0.313); at (-1.495, -4.078, 2.787)
C16: force (0.449, 1.111, -1.000); at (0.157, -0.100, -0.209)
H17: force (0.860, -0.014, -0.317); at (0.376, 2.608, 0.647)
H18: force (0.839, 1.818, 0.121); at (1.856, 3.405, 0.068)
H19: force (0.026, 0.061, 0.223); at (1.988, 1.789, 0.688)
H20: force (-0.567, 0.203, -0.233); at (3.071, 2.882, -1.886)
H21: force (0.236, -0.062, -0.737); at (2.413, 1.617, -2.973)
H22: force (-2.063, 1.680, -1.491); at (3.261, 1.174, -1.386)
H23: force (0.073, 0.221, 0.298); at (0.763, 3.984, -2.036)
H24: force (0.494, 0.385, 0.277); at (-0.698, 3.010, -1.574)
H25: force (0.572, -0.143, 0.100); at (0.056, 2.758, -3.058)
H26: force (0.087, 0.243, -0.240); at (0.398, 0.613, -3.536)
H27: force (-0.128, -0.503, -0.909); at (-0.677, -1.587, -3.715)
H28: force (0.977, 1.277, 0.267); at (-1.284, -2.883, -1.649)
H29: force (0.453, 2.299, 0.649); at (-1.202, -3.183, 0.668)
H30: force (1.734, 4.082, 1.320); at (-0.328, -0.901, 2.490)
H31: force (0.144, 0.486, -0.131); at (-2.858, -2.736, 4.991)
H32: force (0.378, 0.285, 0.438); at (-3.365, -2.140, 3.382)
H33: force (-0.353, -0.863, -0.112); at (-2.290, -1.057, 4.438)
H34: force (0.118, 0.129, 0.543); at (0.349, 0.306, 0.758)

## COC(=O)[C@@H]1CC[C@@H]([C@@H]2CO2)C1=O

Energy above the relaxed shape: 1.960 eV

C1: force (0.003, 0.013, 0.009); at (1.195, 3.815, -0.905)
O2: force (-0.167, -0.169, -0.033); at (1.183, 2.391, -1.062)
C3: force (0.122, 0.502, 0.232); at (0.026, 1.808, -0.735)
O4: force (0.030, -0.130, -0.074); at (-0.958, 2.411, -0.384)
C5: force (-1.469, 0.058, -1.972); at (0.125, 0.305, -0.818)
C6: force (-0.924, 0.096, -0.844); at (-1.232, -0.361, -1.051)
C7: force (-1.146, -0.355, -0.109); at (-1.779, -0.636, 0.358)
C8: force (-2.488, -1.225, 0.281); at (-0.548, -1.050, 1.168)
C9: force (0.046, -0.351, -0.070); at (-0.218, -2.513, 0.989)
C10: force (0.060, 0.115, -0.002); at (1.136, -3.043, 1.101)
O11: force (-0.077, -0.026, -0.003); at (0.530, -2.849, -0.187)
C12: force (12.529, 2.819, 5.808); at (0.362, -0.255, 0.459)
O13: force (-6.566, -1.459, -3.170); at (1.633, 0.027, 1.082)
H14: force (0.000, -0.023, -0.006); at (0.999, 4.079, 0.131)
H15: force (-0.009, 0.004, -0.010); at (0.441, 4.271, -1.540)
H16: force (-0.002, -0.006, -0.003); at (2.190, 4.129, -1.198)
H17: force (0.056, -0.061, 0.153); at (0.892, 0.038, -1.541)
H18: force (0.013, -0.015, 0.003); at (-1.079, -1.297, -1.585)
H19: force (-0.068, -0.081, -0.012); at (-1.902, 0.270, -1.631)
H20: force (-0.093, 0.052, -0.051); at (-2.554, -1.401, 0.362)
H21: force (0.016, 0.009, 0.012); at (-2.200, 0.281, 0.767)
H22: force (0.237, 0.163, -0.147); at (-0.633, -0.833, 2.233)
H23: force (-0.030, 0.033, 0.020); at (-1.044, -3.189, 1.185)
H24: force (-0.036, 0.073, -0.023); at (1.951, -2.366, 1.323)
H25: force (-0.035, -0.037, 0.010); at (1.270, -4.079, 1.380)

## C#C/C=N\CNC(C)=O

Energy above the relaxed shape: 4.131 eV

C1: force (-11.725, 13.067, 5.748); at (3.506, -1.659, 0.981)
C2: force (3.522, -3.728, -3.268); at (2.751, -0.762, 1.512)
C3: force (1.195, -1.462, 3.722); at (1.877, 0.301, 1.957)
N4: force (-1.015, 0.060, -1.607); at (0.728, 0.585, 1.544)
C5: force (-1.952, 2.945, 3.869); at (0.339, -0.080, 0.284)
N6: force (3.928, -8.113, -7.312); at (-0.890, 0.503, -0.079)
C7: force (1.698, -4.593, -5.875); at (-1.459, 0.187, -1.214)
C8: force (-0.071, 5.238, 2.746); at (-2.728, 0.747, -1.760)
O9: force (-1.731, 3.361, 3.664); at (-0.896, -0.711, -2.039)
H10: force (8.094, -8.735, -3.021); at (4.095, -2.284, 0.775)
H11: force (0.093, 0.355, -1.790); at (2.080, 0.564, 3.056)
H12: force (3.620, 1.016, -3.917); at (1.028, -0.012, -0.403)
H13: force (-0.695, -4.023, 0.940); at (0.255, -1.065, 0.417)
H14: force (-5.012, 9.207, 7.643); at (-1.225, 1.105, 0.406)
H15: force (0.040, -0.647, 1.489); at (-2.597, 1.274, -2.757)
H16: force (1.442, -1.957, -2.715); at (-3.227, 1.574, -0.872)
H17: force (-1.429, -1.991, -0.314); at (-3.485, 0.059, -1.826)